Isomers of C14H17ClN4S, calculated (gas phase, 298.15 K, machine-learned potential, ±0.013 eV):

isomer: relative enthalpy (eV)
C=CC[C@@](C)(C[C@H](Cl)Sc1ccc[nH]1)c1cncnn1: 0.015
C=CC[C@@](C)(C[C@@H](Cl)Sc1ccc[nH]1)c1cncnn1: 0.000